Calculated reaction enthalpies from bond strengths (gas phase, 298.15 K, bond dissociation enthalpies in kJ/mol, machine-learned potential, ±1.8 kJ/mol)

CCCCCF + hydrogen chloride, Cl → CCCCl + CCF: ΔH 21 kJ/mol
  broken: C-C in CCCCCF 377, Cl-H in hydrogen chloride, Cl 431
  formed: C-Cl in CCCCl 356, C-H in CCF 431